Isomers (calculated, gas phase, 298.15 K):

C6H7NO2 (±0.19 kcal/mol)

isomer,enthalpy above the lowest of these (kcal/mol)
C[C@@H](O)/C=C/C(=O)C#N,0.0
C[C@@H](O)/C=C\C(=O)C#N,3.1

C10H16N4O (±0.2 kcal/mol)

isomer,enthalpy above the lowest of these (kcal/mol)
CN[C@@H]1CC[C@H]([C@H](O)c2ccnnn2)C1,0.0
CN[C@@H]1CC[C@@H]([C@@H](O)c2ccnnn2)C1,5.7
CN[C@@H]1CC[C@@H]([C@H](O)c2ccnnn2)C1,5.7
CN[C@@H]1CC[C@H]([C@@H](O)c2ccnnn2)C1,6.2

C7H12N2O (±0.5 kcal/mol)

isomer,enthalpy above the lowest of these (kcal/mol)
Cc1cn(C)c(CCO)n1,0.0
NC(=O)[C@@]12CCCC[C@@H]1N2,2.1
CC(C)c1cn(CO)cn1,3.5
C1CC23CCN[C@@H]2O[C@H]3N1,24.2
COc1cc[nH]c1N(C)C,33.5

C15H15N3 (±0.3 kcal/mol)

isomer,enthalpy above the lowest of these (kcal/mol)
C(=C\N1CCc2cnccc2C1)/c1cccnc1,0.0
C(=C/N1CCc2cnccc2C1)/c1cccnc1,3.5

C12H16N2 (±0.2 kcal/mol)

isomer,enthalpy above the lowest of these (kcal/mol)
C=C[C@@H](N)C[C@@H](C=C)c1ccncc1,0.0
C=C[C@@H](N)C[C@H](C=C)c1ccncc1,0.2

C5H6F2N2O2S (±0.5 kcal/mol)

isomer,enthalpy above the lowest of these (kcal/mol)
NS(=O)(=O)C(F)(F)c1cc[nH]c1,0.0
CS(=O)(=O)c1[nH]cnc1C(F)F,1.9
CS(=O)(=O)c1cc(C(F)F)n[nH]1,13.6

C7H12N2O2 (±0.2 kcal/mol)

isomer,enthalpy above the lowest of these (kcal/mol)
NCCC(=O)O/N=C/C1CC1,0.0
NCCC(=O)O/N=C\C1CC1,0.1

C5H9NO2S (±0.4 kcal/mol)

isomer,enthalpy above the lowest of these (kcal/mol)
CS[C@@H](C=O)CC(N)=O,0.0
C[S@@](=O)C[C@@H](C#N)CO,31.3
C[S@@](=O)[C@@H](C#N)CCO,33.9
COC[C@@H](C#N)[S@](C)=O,46.0
CS[C@@H](CC(C)=O)N=O,59.9
C=C[C@@H](C[S@@](C)=O)N=O,92.1